## Calculated interaction energies (isolated molecules, molecules kept rigid in the shapes that they have in contact, zero with the same shapes far apart, machine-learned potential, ±0.4 kJ/mol)

### [SiH3]C/C=C/CCl and CC(=O)O, C···H

| distance (Å) | energy (kJ/mol) |
| --- | --- |
| 1.92 | -9 |
| 2.12 | -20 |
| 2.32 | -22 |
| 2.52 | -21 |
| 2.72 | -18 |
| 3.02 | -14 |
| 3.32 | -10 |
| 3.82 | -5 |
| 4.32 | -3 |
| 5.32 | -1 |
| 6.32 | 0 |
| 8.32 | 0 |

### CC(=O)SCS and CSC, S···S

| distance (Å) | energy (kJ/mol) |
| --- | --- |
| 3.28 | -12 |
| 3.48 | -17 |
| 3.68 | -18 |
| 3.88 | -17 |
| 4.08 | -16 |
| 4.38 | -12 |
| 4.68 | -10 |
| 5.18 | -6 |
| 5.68 | -4 |
| 6.68 | -1 |
| 7.68 | -1 |
| 9.68 | 0 |

### CC=O and ClCl, O···Cl

| distance (Å) | energy (kJ/mol) |
| --- | --- |
| 2.28 | -3 |
| 2.48 | -14 |
| 2.68 | -16 |
| 2.88 | -15 |
| 3.08 | -13 |
| 3.38 | -9 |
| 3.68 | -7 |
| 4.18 | -4 |
| 4.68 | -2 |
| 5.68 | -1 |
| 6.68 | 0 |
| 8.68 | 0 |

### S[C@@H]1CCO1 and O=c1cccc[nH]1, O···H

| distance (Å) | energy (kJ/mol) |
| --- | --- |
| 1.42 | -20 |
| 1.62 | -46 |
| 1.82 | -51 |
| 2.02 | -48 |
| 2.22 | -42 |
| 2.52 | -32 |
| 2.82 | -24 |
| 3.32 | -15 |
| 3.82 | -10 |
| 4.82 | -5 |
| 5.82 | -2 |
| 7.82 | -1 |

### N#CCCO and c1cc[nH]c1, C···N

| distance (Å) | energy (kJ/mol) |
| --- | --- |
| 2.68 | -15 |
| 2.88 | -27 |
| 3.08 | -30 |
| 3.28 | -28 |
| 3.48 | -25 |
| 3.78 | -20 |
| 4.08 | -15 |
| 4.58 | -10 |
| 5.08 | -7 |
| 6.08 | -3 |
| 7.08 | -2 |
| 9.08 | -1 |

### C/C(N)=N/O and O, N···H

| distance (Å) | energy (kJ/mol) |
| --- | --- |
| 1.60 | -8 |
| 1.80 | -32 |
| 2.00 | -36 |
| 2.20 | -34 |
| 2.40 | -29 |
| 2.70 | -21 |
| 3.00 | -15 |
| 3.50 | -8 |
| 4.00 | -5 |
| 5.00 | -2 |
| 6.00 | -1 |
| 8.00 | 0 |